# Bond dissociation enthalpies, calculated (isolated molecules, 298.15 K, machine-learned potential, ±2 kJ/mol)

## CC(=O)N=CN(C)C

bond: radicals formed; bond dissociation enthalpy (kJ/mol)
C-H: CC(=O)N=[C]N(C)C + [H]; 431
C-N: [CH]=NC(C)=O + C[N]C; 414
C-H: [CH2]C(=O)N=CN(C)C + [H]; 405
C-H: [CH2]N(C)C=NC(C)=O + [H]; 388
C-N: C[C]=O + CN(C)C=[N]; 368
C-N: C[N]C=NC(C)=O + [CH3]; 363
C-C: [CH3] + CN(C)C=N[C]=O; 357

## CC(=O)N=COC(C)=O

C-H: CC(=O)N=[C]OC(C)=O + [H]; 435
C-H: [CH2]C(=O)OC=NC(C)=O + [H]; 411
C-H: [CH2]C(=O)N=COC(C)=O + [H]; 406
C-C: CC(=O)N=CO[C]=O + [CH3]; 398
C-O: [CH]=NC(C)=O + CC([O])=O; 393
C-O: CC(=O)N=C[O] + C[C]=O; 352
C-N: C[C]=O + CC(=O)OC=[N]; 345
C-C: [CH3] + CC(=O)OC=N[C]=O; 326

## CC(=O)N=COc1ccccc1

C-H: CC(=O)N=COc1[c]cccc1 + [H]; 475
C-H: CC(=O)N=COc1cc[c]cc1 + [H]; 475
C-H: CC(=O)N=COc1c[c]ccc1 + [H]; 473
C-H: CC(=O)N=[C]Oc1ccccc1 + [H]; 438
C-H: [CH2]C(=O)N=COc1ccccc1 + [H]; 405
C-O: CC(=O)N=C[O] + [c]1ccccc1; 381
C-C: [CH3] + O=[C]N=COc1ccccc1; 365
C-N: C[C]=O + [N]=COc1ccccc1; 353
C-O: [CH]=NC(C)=O + [O]c1ccccc1; 322

## CC(=O)N=C[SiH3]

C-H: [CH2]C(=O)N=C[SiH3] + [H]; 403
C-H: CC(=O)N=[C][SiH3] + [H]; 377
Si-H: CC(=O)N=C[SiH2] + [H]; 376
C-Si: [CH]=NC(C)=O + [SiH3]; 343
C-N: C[C]=O + [N]=C[SiH3]; 292
C-C: [CH3] + O=[C]N=C[SiH3]; 283

## CC(=O)N=Cc1ccc(C(F)(F)F)cc1

C-F: CC(=O)N=Cc1ccc([C](F)F)cc1 + [F]; 487
C-H: CC(=O)N=Cc1c[c]c(C(F)(F)F)cc1 + [H]; 478
C-H: CC(=O)N=Cc1[c]cc(C(F)(F)F)cc1 + [H]; 477
C-C: CC(=O)N=Cc1cc[c]cc1 + F[C](F)F; 459
C-C: [CH]=NC(C)=O + FC(F)(F)c1cc[c]cc1; 450
C-H: CC(=O)N=[C]c1ccc(C(F)(F)F)cc1 + [H]; 417
C-H: [CH2]C(=O)N=Cc1ccc(C(F)(F)F)cc1 + [H]; 405
C-N: C[C]=O + [N]=Cc1ccc(C(F)(F)F)cc1; 328
C-C: [CH3] + O=[C]N=Cc1ccc(C(F)(F)F)cc1; 278

## CC(=O)N=Cc1ccccc1

C-H: CC(=O)N=Cc1[c]cccc1 + [H]; 474
C-H: CC(=O)N=Cc1c[c]ccc1 + [H]; 473
C-H: CC(=O)N=Cc1cc[c]cc1 + [H]; 472
C-C: [CH]=NC(C)=O + [c]1ccccc1; 452
C-H: CC(=O)N=[C]c1ccccc1 + [H]; 416
C-H: [CH2]C(=O)N=Cc1ccccc1 + [H]; 405
C-N: C[C]=O + [N]=Cc1ccccc1; 328
C-C: [CH3] + O=[C]N=Cc1ccccc1; 280

## CC(=O)N=Cc1ccco1

C-H: CC(=O)N=Cc1[c]cco1 + [H]; 506
C-H: CC(=O)N=Cc1c[c]co1 + [H]; 503
C-H: CC(=O)N=Cc1cc[c]o1 + [H]; 502
C-C: [CH]=NC(C)=O + [c]1ccco1; 484
C-H: CC(=O)N=[C]c1ccco1 + [H]; 419
C-H: [CH2]C(=O)N=Cc1ccco1 + [H]; 404
C-N: C[C]=O + [N]=Cc1ccco1; 331
C-C: [CH3] + O=[C]N=Cc1ccco1; 269

## CC(=O)NCC(=O)N=C[Si](C)(C)C

N-H: CC(=O)[N]CC(=O)N=C[Si](C)(C)C + [H]; 455
C-H: [CH2][Si](C)(C)C=NC(=O)CNC(C)=O + [H]; 423
C-H: [CH2]C(=O)NCC(=O)N=C[Si](C)(C)C + [H]; 412
C-N: C[C]=O + C[Si](C)(C)C=NC(=O)C[NH]; 406
C-N: CC([NH])=O + [CH2]C(=O)N=C[Si](C)(C)C; 383
C-Si: CC(=O)NCC(=O)N=C[Si](C)C + [CH3]; 377
C-H: CC(=O)NCC(=O)N=[C][Si](C)(C)C + [H]; 375
C-C: [CH3] + C[Si](C)(C)C=NC(=O)CN[C]=O; 373
C-Si: [CH]=NC(=O)CNC(C)=O + C[Si](C)C; 372
C-H: CC(=O)N[CH]C(=O)N=C[Si](C)(C)C + [H]; 341
C-N: CC(=O)NC[C]=O + C[Si](C)(C)C=[N]; 299
C-C: [CH2]NC(C)=O + C[Si](C)(C)C=N[C]=O; 256